Isomers, computed (gas phase, 298.15 K, from a machine-learned potential, ±0.4 kcal/mol):

C5H8N2O4

isomer: enthalpy above the lowest of these (kcal/mol)
O=C(O)[C@H]1CCN([N+](=O)[O-])C1: 0.0
C=CCNC(=O)OC[N+](=O)[O-]: 3.5
O=CN1CCO[C@H]([N+](=O)[O-])C1: 6.8
O=C[C@H]1CN([N+](=O)[O-])CCO1: 31.7

C14H25N3O2

C=C[C@H]1NC[C@H]2[C@@H](CCN[C@H]2OCC)[C@H]1/C(C)=N/O: 0.0
C=C[C@H]1NC[C@H]2[C@H](CCN[C@@H]2OCC)[C@@H]1/C(C)=N\O: 1.1
C=C[C@H]1NC[C@H]2[C@H](CCN[C@H]2OCC)[C@@H]1/C(C)=N\O: 1.5
C=C[C@H]1NC[C@H]2[C@@H](CCN[C@H]2OCC)[C@H]1/C(C)=N\O: 2.3